Conformers (calculated, gas phase, atoms numbered as in the SMILES, hydrogens last, from a machine-learned potential, ±0.1 kcal/mol)

C1=C(c2cccs2)[C@@H]1c1ccncc1:

{"conformer": "1", "shape": "C1-C2-C3-C4 -174°; C2-C8-C9-C10 -29°", "relative_energy_kcal_per_mol": 0.00}
{"conformer": "2", "shape": "C1-C2-C3-C4 3°; C2-C8-C9-C10 -28°", "relative_energy_kcal_per_mol": 0.74}

C1=CC1Cc1ccccc1:

{"conformer": "1", "shape": "C2-C3-C4-C5 31°; C3-C4-C5-C6 -89°", "relative_energy_kcal_per_mol": 0.00}
{"conformer": "2", "shape": "C2-C3-C4-C5 148°; C3-C4-C5-C6 89°", "relative_energy_kcal_per_mol": 0.01}

C=C(C)C1=C[C@@H]1CC:

{"conformer": "1", "shape": "C1-C2-C4-C5 179°; C5-C6-C7-C8 -30°", "relative_energy_kcal_per_mol": 0.00}
{"conformer": "2", "shape": "C1-C2-C4-C5 -179°; C5-C6-C7-C8 84°", "relative_energy_kcal_per_mol": 0.10}
{"conformer": "3", "shape": "C1-C2-C4-C5 -176°; C5-C6-C7-C8 -153°", "relative_energy_kcal_per_mol": 0.12}
{"conformer": "4", "shape": "C1-C2-C4-C5 -2°; C5-C6-C7-C8 -32°", "relative_energy_kcal_per_mol": 2.31}
{"conformer": "5", "shape": "C1-C2-C4-C5 -1°; C5-C6-C7-C8 90°", "relative_energy_kcal_per_mol": 2.42}

C=C(C)C1=C[C@@H]1CO:

{"conformer": "1", "shape": "C1-C2-C4-C5 -173°; C5-C6-C7-O8 -142°; C6-C7-O8-H18 62°", "relative_energy_kcal_per_mol": 0.00}
{"conformer": "2", "shape": "C1-C2-C4-C5 -178°; C5-C6-C7-O8 87°; C6-C7-O8-H18 -53°", "relative_energy_kcal_per_mol": 0.21}
{"conformer": "3", "shape": "C1-C2-C4-C5 174°; C5-C6-C7-O8 -148°; C6-C7-O8-H18 -67°", "relative_energy_kcal_per_mol": 0.50}
{"conformer": "4", "shape": "C1-C2-C4-C5 -178°; C5-C6-C7-O8 82°; C6-C7-O8-H18 172°", "relative_energy_kcal_per_mol": 0.90}
{"conformer": "5", "shape": "C1-C2-C4-C5 2°; C5-C6-C7-O8 88°; C6-C7-O8-H18 -54°", "relative_energy_kcal_per_mol": 2.53}

C=C(C)C1=C[C@@H]1F:

{"conformer": "1", "shape": "C1-C2-C4-C5 177°", "relative_energy_kcal_per_mol": 0.00}
{"conformer": "2", "shape": "C1-C2-C4-C5 -7°", "relative_energy_kcal_per_mol": 1.52}

C=C(C)C1=C[C@@H]1S(C)(=O)=O:

{"conformer": "1", "shape": "C1-C2-C4-C5 176°; C5-C6-S7-C8 88°", "relative_energy_kcal_per_mol": 0.00}
{"conformer": "2", "shape": "C1-C2-C4-C5 -172°; C5-C6-S7-C8 -137°", "relative_energy_kcal_per_mol": 0.61}
{"conformer": "3", "shape": "C1-C2-C4-C5 175°; C5-C6-S7-C8 -33°", "relative_energy_kcal_per_mol": 1.31}
{"conformer": "4", "shape": "C1-C2-C4-C5 -15°; C5-C6-S7-C8 73°", "relative_energy_kcal_per_mol": 1.85}
{"conformer": "5", "shape": "C1-C2-C4-C5 -22°; C5-C6-S7-C8 -159°", "relative_energy_kcal_per_mol": 2.89}